Distorted molecules, calculated positions (bohr) and forces (hartree/bohr, ±0.00018). Atoms in the order of the SMILES, hydrogens last

**CC(=O)Oc1ccc(N)cc1**

Energy above the relaxed shape: 0.0178 hartree

20
positions, forces
C 0.682 -7.384 -0.512 -0.0142 -0.0064 -0.0039
C 1.202 -4.648 -0.044 0.0018 -0.0066 -0.0027
O 3.150 -3.868 0.785 0.0043 0.0103 0.0046
O -0.798 -3.192 -0.748 -0.0061 -0.0102 0.0000
C -0.709 -0.630 -0.344 0.0139 0.0129 0.0654
C -0.669 0.983 -2.291 -0.0126 -0.0665 -0.0847
C -0.650 3.469 -2.152 0.0094 0.0807 0.0285
C -0.453 4.516 0.265 -0.0083 0.0434 0.0111
N -0.530 7.227 0.641 -0.0067 -0.0299 -0.0328
C -0.467 2.996 2.422 0.0006 0.0122 -0.0138
C -0.570 0.453 2.133 0.0008 -0.0574 -0.0117
H 2.315 -8.518 0.005 -0.0023 0.0027 0.0003
H -1.010 -7.992 0.539 0.0080 0.0027 -0.0022
H 0.221 -7.663 -2.510 0.0023 0.0006 0.0031
H -0.815 0.130 -4.205 0.0033 0.0043 0.0140
H -0.678 4.763 -3.757 -0.0007 -0.0096 0.0019
H 0.215 8.154 -0.854 -0.0014 0.0006 0.0030
H 0.240 7.828 2.226 0.0096 0.0026 0.0176
H -0.423 3.851 4.248 0.0018 0.0031 0.0087
H -0.433 -0.868 3.733 -0.0035 0.0104 -0.0064

**CO[C@@](O)(CCO)CSC**

Energy above the relaxed shape: 0.0089 hartree

24
positions, forces
C 1.619 -4.160 -0.714 0.0000 -0.0007 -0.0001
O 0.470 -2.440 0.991 0.0000 -0.0009 -0.0010
C -0.835 -0.418 -0.163 0.0087 0.0087 0.0083
O -2.781 -1.293 -1.741 0.0000 0.0044 0.0068
C -1.741 1.237 2.094 -0.0910 -0.0447 -0.0560
C -3.372 -0.351 3.912 0.0110 0.0075 0.0042
O -5.539 -1.386 2.652 0.0052 0.0052 -0.0042
C 0.873 1.124 -1.904 0.0001 -0.0019 -0.0017
S 3.809 1.971 -0.390 0.0002 -0.0001 0.0000
C 4.977 4.057 -2.811 0.0001 0.0003 0.0005
H 0.300 -4.724 -2.192 0.0003 0.0001 0.0004
H 3.319 -3.345 -1.555 -0.0002 0.0000 0.0000
H 2.148 -5.803 0.395 0.0001 0.0000 -0.0001
H -4.159 -1.776 -0.640 0.0000 0.0000 0.0000
H -3.044 2.660 1.221 0.0141 -0.0051 0.0091
H -0.285 2.051 2.996 0.0522 0.0288 0.0324
H -3.988 0.876 5.453 -0.0010 -0.0013 0.0009
H -2.206 -1.864 4.676 -0.0010 -0.0009 0.0007
H -6.273 -2.655 3.713 0.0010 0.0002 0.0008
H 1.244 0.021 -3.604 0.0004 0.0004 -0.0006
H -0.135 2.832 -2.457 -0.0001 0.0002 0.0000
H 3.704 5.649 -3.085 0.0001 0.0000 0.0000
H 5.224 3.049 -4.585 0.0000 -0.0001 -0.0004
H 6.803 4.757 -2.180 -0.0001 0.0000 -0.0001